## Electron affinities of radicals, computed (gas phase, 298.15 K, ±2 kJ/mol)

radical,anion,electron affinity (kJ/mol)
C=Cc1cccc([N]CC2CC2)c1,C=Cc1cccc([N-]CC2CC2)c1,176.1
[CH2]S(=O)(=O)CC#CC[N+](=O)[O-],[CH2-]S(=O)(=O)CC#CC[N+](=O)[O-],254.7
CS(=O)(=O)[CH]C#CC[N+](=O)[O-],CS(=O)(=O)[CH-]C#CC[N+](=O)[O-],275.1